**Calculated heats of reaction (gas phase, 298.15 K, from a machine-learned potential, ±0.6 kcal/mol)**

| reaction | type | ΔH (kcal/mol) |
| --- | --- | --- |
| CN1CC(S)C(Cl)C1=O + Cl ⇌ CN1CC(S)CC1=O + ClCl | reverse of the chlorination of a saturated carbon | 27.4 |
| CN1C(=O)CC(S)C1Cl + Cl ⇌ CN1CC(S)CC1=O + ClCl | reverse of the chlorination of a saturated carbon | 34.0 |
| CN1CC(Cl)CC1=O + Cl ⇌ CN1CCCC1=O + ClCl | reverse of the chlorination of a saturated carbon | 29.3 |
| O=C1CCCN1CCl + Cl ⇌ CN1CCCC1=O + ClCl | reverse of the chlorination of a saturated carbon | 30.4 |
| COC1CC(=O)N(F)C1Cl + Cl ⇌ COC1CC(=O)N(F)C1 + ClCl | reverse of the chlorination of a saturated carbon | 29.9 |
| O=C1CC(OCCl)CN1F + Cl ⇌ COC1CC(=O)N(F)C1 + ClCl | reverse of the chlorination of a saturated carbon | 31.3 |
| NN1CC(OCCl)CC1=O + Cl ⇌ COC1CC(=O)N(N)C1 + ClCl | reverse of the chlorination of a saturated carbon | 32.1 |
| COC1CC(=O)N(N)C1Cl + Cl ⇌ COC1CC(=O)N(N)C1 + ClCl | reverse of the chlorination of a saturated carbon | 33.0 |
| COC1(Cl)CC(=O)N(O)C1 + Cl ⇌ COC1CC(=O)N(O)C1 + ClCl | reverse of the chlorination of a saturated carbon | 32.1 |
| COC1CC(=O)N(O)C1Cl + Cl ⇌ COC1CC(=O)N(O)C1 + ClCl | reverse of the chlorination of a saturated carbon | 30.7 |
| O=C1CC(OCCl)CN1 + Cl ⇌ COC1CNC(=O)C1 + ClCl | reverse of the chlorination of a saturated carbon | 31.9 |
| COC1CC(=O)NC1Cl + Cl ⇌ COC1CNC(=O)C1 + ClCl | reverse of the chlorination of a saturated carbon | 32.6 |
| CON1C(=O)CC(F)C1Cl + Cl ⇌ CON1CC(F)CC1=O + ClCl | reverse of the chlorination of a saturated carbon | 30.7 |
| CON1CC(F)(Cl)CC1=O + Cl ⇌ CON1CC(F)CC1=O + ClCl | reverse of the chlorination of a saturated carbon | 29.8 |
| CON1CC(=O)CC1=O + [H][H] ⇌ CON1CC(O)CC1=O | reverse of the loss of hydrogen from the alcohol | -16.0 |
| CON1CC(O)(Cl)CC1=O + Cl ⇌ CON1CC(O)CC1=O + ClCl | reverse of the chlorination of a saturated carbon | 32.3 |
| CON1CC=CC1=O + O ⇌ CON1CC(O)CC1=O | reverse of the loss of water | -8.4 |
| CON1C=CCC1=O + O ⇌ CON1CC(O)CC1=O | reverse of the loss of water | -9.7 |
| CON1CC(O)C(Cl)C1=O + Cl ⇌ CON1CC(O)CC1=O + ClCl | reverse of the chlorination of a saturated carbon | 26.6 |